Calculated bonds broken and formed (gas phase, 298.15 K, bond dissociation enthalpies in kJ/mol, from a machine-learned potential, ±2 kJ/mol)

O=C(O)c1nc(Br)co1 + C (methane) → CC(=O)c1nc(Br)co1 + O (water): ΔH 26.2 kJ/mol
  broken: C-O in O=C(O)c1nc(Br)co1 460.1, C-H in C (methane) 438.0
  formed: C-C in CC(=O)c1nc(Br)co1 375.5, O-H in O (water) 496.4

CC(=O)OC(O)S + CCl (chloromethane) → CO (methanol) + CC(=O)OC(S)Cl: ΔH 46.3 kJ/mol
  broken: O-C in CC(=O)OC(O)S 402.7, C-Cl in CCl (chloromethane) 349.7
  formed: O-C in CO (methanol) 384.1, C-Cl in CC(=O)OC(S)Cl 322.0

C=CCNC=CC#N + BrBr (bromine) → C=CCNBr + N#CC=CBr: ΔH 96.9 kJ/mol
  broken: N-C in C=CCNC=CC#N 452.8, Br-Br in BrBr (bromine) 192.5
  formed: N-Br in C=CCNBr 210.1, C-Br in N#CC=CBr 338.3